Calculated conformers (isolated molecules, atoms numbered as in the SMILES, hydrogens last, ±0.1 kcal/mol)

**CS(=O)(=O)C/C=C/C(=O)CCc1ccccc1**

conformer	shape	relative energy (kcal/mol)
1	C1-S2-C5-C6 -64°; S2-C5-C6-C7 117°; C6-C7-C8-O9 172°; C7-C8-C10-C11 116°; C8-C10-C11-C12 -64°	0.00
2	C1-S2-C5-C6 -67°; S2-C5-C6-C7 120°; C6-C7-C8-O9 -176°; C7-C8-C10-C11 161°; C8-C10-C11-C12 -72°	1.94
3	C1-S2-C5-C6 -74°; S2-C5-C6-C7 106°; C6-C7-C8-O9 -167°; C7-C8-C10-C11 58°; C8-C10-C11-C12 43°	2.02
4	C1-S2-C5-C6 70°; S2-C5-C6-C7 -115°; C6-C7-C8-O9 178°; C7-C8-C10-C11 -77°; C8-C10-C11-C12 174°	2.32
5	C1-S2-C5-C6 -52°; S2-C5-C6-C7 -76°; C6-C7-C8-O9 15°; C7-C8-C10-C11 118°; C8-C10-C11-C12 -58°	2.52

**FC(F)[C@@H]1CCC=C1[C@@H]1CO1**

conformer	shape	relative energy (kcal/mol)
1	F1-C2-C4-C5 -56°; C7-C8-C9-C10 -132°	0.00
2	F1-C2-C4-C5 -172°; C7-C8-C9-C10 -34°	0.63
3	F1-C2-C4-C5 -59°; C7-C8-C9-C10 -15°	1.81

**FC(F)[C@@H]1CCC=C1[C@H]1CO1**

conformer	shape	relative energy (kcal/mol)
1	F1-C2-C4-C5 -68°; C7-C8-C9-C10 143°	0.00
2	F1-C2-C4-C5 176°; C7-C8-C9-C10 -67°	1.09
3	F1-C2-C4-C5 175°; C7-C8-C9-C10 38°	2.39
4	F1-C2-C4-C5 -175°; C7-C8-C9-C10 35°	3.22
5	F1-C2-C4-C5 66°; C7-C8-C9-C10 170°	4.18

**O=C(O)CCc1cccc(Cc2ccccc2)c1**

conformer	shape	relative energy (kcal/mol)
1	O1-C2-O3-H19 -5°; O1-C2-C4-C5 62°; C2-C4-C5-C6 64°; C4-C5-C6-C7 96°; C9-C10-C11-C12 -113°	0.00
2	O1-C2-O3-H19 -1°; O1-C2-C4-C5 -24°; C2-C4-C5-C6 -73°; C4-C5-C6-C7 92°; C9-C10-C11-C12 -36°	2.27
3	O1-C2-O3-H19 0°; O1-C2-C4-C5 -2°; C2-C4-C5-C6 -180°; C4-C5-C6-C7 88°; C9-C10-C11-C12 63°	2.40
4	O1-C2-O3-H19 0°; O1-C2-C4-C5 0°; C2-C4-C5-C6 180°; C4-C5-C6-C7 -90°; C9-C10-C11-C12 -105°	2.56

**C=CCCC(=O)OCCC(C)=O**

conformer	shape	relative energy (kcal/mol)
1	C1-C2-C3-C4 116°; C2-C3-C4-C5 -65°; C3-C4-C5-O6 -57°; C4-C5-O7-C8 -179°; C5-O7-C8-C9 79°	0.00
2	C1-C2-C3-C4 115°; C2-C3-C4-C5 67°; C3-C4-C5-O6 15°; C4-C5-O7-C8 -178°; C5-O7-C8-C9 -81°	0.65
3	C1-C2-C3-C4 116°; C2-C3-C4-C5 68°; C3-C4-C5-O6 12°; C4-C5-O7-C8 -175°; C5-O7-C8-C9 173°	0.69
4	C1-C2-C3-C4 -110°; C2-C3-C4-C5 67°; C3-C4-C5-O6 47°; C4-C5-O7-C8 180°; C5-O7-C8-C9 79°	0.71
5	C1-C2-C3-C4 0°; C2-C3-C4-C5 -180°; C3-C4-C5-O6 0°; C4-C5-O7-C8 -179°; C5-O7-C8-C9 -79°	0.77

**O=C(Nc1ccc2ccccc2c1)c1nnon1**

conformer	shape	relative energy (kcal/mol)
1	O1-C2-N3-C4 0°; C2-N3-C4-C5 -179°; O1-C2-C14-N15 0°	0.00
2	O1-C2-N3-C4 -168°; C2-N3-C4-C5 -134°; O1-C2-C14-N15 57°	5.31
3	O1-C2-N3-C4 170°; C2-N3-C4-C5 -48°; O1-C2-C14-N15 125°	5.67